# Conformers, computed (isolated molecules, atoms numbered as in the SMILES, hydrogens last, ±0.1 kcal/mol)

## CO[C@H]1O[C@]2(CCc3cccnn3)[C@H](F)C[C@@H]2S1

conformer,shape,energy above the lowest (kcal/mol)
1,C1-O2-C3-O4 68°; O4-C5-C6-C7 61°; C5-C6-C7-C8 67°; C6-C7-C8-C9 -144°,0.00
2,C1-O2-C3-O4 -53°; O4-C5-C6-C7 58°; C5-C6-C7-C8 172°; C6-C7-C8-C9 114°,0.70
3,C1-O2-C3-O4 168°; O4-C5-C6-C7 48°; C5-C6-C7-C8 61°; C6-C7-C8-C9 -105°,0.72
4,C1-O2-C3-O4 69°; O4-C5-C6-C7 -61°; C5-C6-C7-C8 171°; C6-C7-C8-C9 98°,1.03
5,C1-O2-C3-O4 71°; O4-C5-C6-C7 -62°; C5-C6-C7-C8 -178°; C6-C7-C8-C9 -112°,1.07

## N[C@H]1C=CCC[C@H]1O

conformer,shape,energy above the lowest (kcal/mol)
1,H9-N1-C2-C3 -34°; C6-C7-O8-H19 88°; hydrogen bond O8-H···N1 2.09 Å,0.00
2,H9-N1-C2-C3 41°; C6-C7-O8-H19 152°; hydrogen bond O8-H···N1 2.08 Å,0.73
3,H9-N1-C2-C3 -174°; C6-C7-O8-H19 -59°,2.29
4,H9-N1-C2-C3 -179°; C6-C7-O8-H19 -179°,3.16